# Tautomeric equilibria (calculated, isolated molecules, 298.15 K, from a machine-learned potential, ±3 kJ/mol)

{"tautomer_a": "C=Cc1cccc(C(=O)CS)c1", "tautomer_b": "C=Cc1cccc(C(O)C=S)c1", "delta_h_a_to_b_kj_per_mol": 60.1, "delta_g_a_to_b_kj_per_mol": 61.9}
{"tautomer_a": "C=Cc1cccc(C(=O)CS)c1", "tautomer_b": "C=Cc1cccc(C(O)=CS)c1", "delta_h_a_to_b_kj_per_mol": 24.5, "delta_g_a_to_b_kj_per_mol": 25.5}
{"tautomer_a": "C=Cc1cccc(C(=O)CSC)c1", "tautomer_b": "C=Cc1cccc(C(O)=CSC)c1", "delta_h_a_to_b_kj_per_mol": 26.5, "delta_g_a_to_b_kj_per_mol": 26.4}
{"tautomer_a": "C=Cc1cccc(C(=O)C[N+](=O)[O-])c1", "tautomer_b": "C=Cc1cccc(C(O)=C=[N+]([O-])O)c1", "delta_h_a_to_b_kj_per_mol": 191.2, "delta_g_a_to_b_kj_per_mol": 187.5}
{"tautomer_a": "C=Cc1cccc(C(=O)C[N+](=O)[O-])c1", "tautomer_b": "C=Cc1cccc(C(=O)C=[N+]([O-])O)c1", "delta_h_a_to_b_kj_per_mol": 11.4, "delta_g_a_to_b_kj_per_mol": 15.1}
{"tautomer_a": "C=Cc1cccc(C(=O)C[N+](=O)[O-])c1", "tautomer_b": "C=Cc1cccc(C(O)=C[N+](=O)[O-])c1", "delta_h_a_to_b_kj_per_mol": -2.9, "delta_g_a_to_b_kj_per_mol": 0.4}
{"tautomer_a": "CC(=O)CC(=O)c1cccc(C#N)c1", "tautomer_b": "C=C(O)CC(=O)c1cccc(C#N)c1", "delta_h_a_to_b_kj_per_mol": 47.7, "delta_g_a_to_b_kj_per_mol": 50.7}
{"tautomer_a": "CC(=O)CC(=O)c1cccc(C#N)c1", "tautomer_b": "CC(=O)C=C(O)c1cccc(C#N)c1", "delta_h_a_to_b_kj_per_mol": -14.9, "delta_g_a_to_b_kj_per_mol": -13.6}
{"tautomer_a": "CC(=O)CC(=O)c1cccc(C#N)c1", "tautomer_b": "CC(O)=CC(=O)c1cccc(C#N)c1", "delta_h_a_to_b_kj_per_mol": -16.4, "delta_g_a_to_b_kj_per_mol": -13.5}
{"tautomer_a": "CC(=O)CC(=O)c1cccc(C#N)c1", "tautomer_b": "C=C(O)C=C(O)c1cccc(C#N)c1", "delta_h_a_to_b_kj_per_mol": 60.0, "delta_g_a_to_b_kj_per_mol": 62.6}
{"tautomer_a": "CC(=O)CC(=O)c1cccc(C(C)(C)C)c1", "tautomer_b": "C=C(O)C=C(O)c1cccc(C(C)(C)C)c1", "delta_h_a_to_b_kj_per_mol": 68.3, "delta_g_a_to_b_kj_per_mol": 71.2}
{"tautomer_a": "CC(=O)CC(=O)c1cccc(C(C)(C)C)c1", "tautomer_b": "CC(=O)C=C(O)c1cccc(C(C)(C)C)c1", "delta_h_a_to_b_kj_per_mol": -10.1, "delta_g_a_to_b_kj_per_mol": -8.6}
{"tautomer_a": "CC(=O)CC(=O)c1cccc(C(C)(C)C)c1", "tautomer_b": "CC(O)=CC(=O)c1cccc(C(C)(C)C)c1", "delta_h_a_to_b_kj_per_mol": -11.9, "delta_g_a_to_b_kj_per_mol": -8.7}
{"tautomer_a": "CC(=O)CC(=O)c1cccc(C(C)(C)C)c1", "tautomer_b": "C=C(O)CC(=O)c1cccc(C(C)(C)C)c1", "delta_h_a_to_b_kj_per_mol": 47.6, "delta_g_a_to_b_kj_per_mol": 51.1}
{"tautomer_a": "CC(=O)CC(=O)c1cccc(C(C)=O)c1", "tautomer_b": "C=C(O)C=C(O)c1cccc(C(C)=O)c1", "delta_h_a_to_b_kj_per_mol": 65.6, "delta_g_a_to_b_kj_per_mol": 68.6}
{"tautomer_a": "CC(=O)CC(=O)c1cccc(C(C)=O)c1", "tautomer_b": "C=C(O)CC(=O)c1cccc(C(C)=O)c1", "delta_h_a_to_b_kj_per_mol": 48.8, "delta_g_a_to_b_kj_per_mol": 52.1}
{"tautomer_a": "CC(=O)CC(=O)c1cccc(C(C)=O)c1", "tautomer_b": "C=C(O)c1cccc(C(=O)CC(C)=O)c1", "delta_h_a_to_b_kj_per_mol": 50.2, "delta_g_a_to_b_kj_per_mol": 51.6}
{"tautomer_a": "CC(=O)CC(=O)c1cccc(C(C)=O)c1", "tautomer_b": "C=C(O)CC(=O)c1cccc(C(=C)O)c1", "delta_h_a_to_b_kj_per_mol": 97.9, "delta_g_a_to_b_kj_per_mol": 102.2}
{"tautomer_a": "CC(=O)CC(=O)c1cccc(C(F)(F)F)c1", "tautomer_b": "CC(O)=CC(=O)c1cccc(C(F)(F)F)c1", "delta_h_a_to_b_kj_per_mol": -15.9, "delta_g_a_to_b_kj_per_mol": -13.1}
{"tautomer_a": "CC(=O)CC(=O)c1cccc(C(F)(F)F)c1", "tautomer_b": "CC(=O)C=C(O)c1cccc(C(F)(F)F)c1", "delta_h_a_to_b_kj_per_mol": -14.6, "delta_g_a_to_b_kj_per_mol": -13.5}
{"tautomer_a": "CC(=O)CC(=O)c1cccc(C(F)(F)F)c1", "tautomer_b": "C=C(O)CC(=O)c1cccc(C(F)(F)F)c1", "delta_h_a_to_b_kj_per_mol": 47.3, "delta_g_a_to_b_kj_per_mol": 50.4}
{"tautomer_a": "CC(=O)CC(=O)c1cccc(C(F)(F)F)c1", "tautomer_b": "C=C(O)C=C(O)c1cccc(C(F)(F)F)c1", "delta_h_a_to_b_kj_per_mol": 61.3, "delta_g_a_to_b_kj_per_mol": 63.8}
{"tautomer_a": "CC(=O)CC(=O)c1cccc(C2CC2)c1", "tautomer_b": "CC(O)=CC(=O)c1cccc(C2CC2)c1", "delta_h_a_to_b_kj_per_mol": -16.2, "delta_g_a_to_b_kj_per_mol": -12.2}
{"tautomer_a": "CC(=O)CC(=O)c1cccc(C2CC2)c1", "tautomer_b": "C=C(O)C=C(O)c1cccc(C2CC2)c1", "delta_h_a_to_b_kj_per_mol": 63.3, "delta_g_a_to_b_kj_per_mol": 66.2}
{"tautomer_a": "CC(=O)CC(=O)c1cccc(C2CC2)c1", "tautomer_b": "C=C(O)CC(=O)c1cccc(C2CC2)c1", "delta_h_a_to_b_kj_per_mol": 42.7, "delta_g_a_to_b_kj_per_mol": 45.7}
{"tautomer_a": "CC(=O)CC(=O)c1cccc(C2CC2)c1", "tautomer_b": "CC(=O)C=C(O)c1cccc(C2CC2)c1", "delta_h_a_to_b_kj_per_mol": -14.2, "delta_g_a_to_b_kj_per_mol": -12.7}